## Calculated conformers (isolated molecules, atoms numbered as in the SMILES, hydrogens last, ±0.1 kcal/mol)

### COC(=O)[C@H]1CNC[C@@H](S(N)(=O)=O)[C@H]1NC[C@H]1C[C@H]1C=O

conformer	shape	relative energy (kcal/mol)
1	C1-O2-C3-O4 -1°; O2-C3-C5-C6 163°; C8-C9-S10-N11 -66°; C9-S10-N11-H32 119°; C9-C14-N15-C16 -141°; C3 on C5 equatorial; S10 on C9 equatorial; N15 on C14 axial; hydrogen bond N15-H···O13 2.18 Å	0.00
2	C1-O2-C3-O4 4°; O2-C3-C5-C6 15°; C8-C9-S10-N11 -66°; C9-S10-N11-H32 119°; C9-C14-N15-C16 -54°; C3 on C5 axial; S10 on C9 axial; N15 on C14 equatorial; hydrogen bond N15-H···O4 2.11 Å	1.05
3	C1-O2-C3-O4 0°; O2-C3-C5-C6 137°; C8-C9-S10-N11 -73°; C9-S10-N11-H32 -111°; C9-C14-N15-C16 -91°; C3 on C5 equatorial; S10 on C9 equatorial; N15 on C14 axial; hydrogen bond N15-H···O4 2.14 Å	1.47
4	C1-O2-C3-O4 -1°; O2-C3-C5-C6 174°; C8-C9-S10-N11 -175°; C9-S10-N11-H32 111°; C9-C14-N15-C16 -157°; C3 on C5 equatorial; S10 on C9 equatorial; N15 on C14 axial; hydrogen bond N15-H···O13 2.05 Å	1.65
5	C1-O2-C3-O4 -1°; O2-C3-C5-C6 174°; C8-C9-S10-N11 52°; C9-S10-N11-H32 121°; C9-C14-N15-C16 -98°; C3 on C5 equatorial; S10 on C9 equatorial; N15 on C14 axial	2.92

### COC(=O)[C@H]1CNC[C@@H](S(N)(=O)=O)[C@H]1NC[C@H]1C[C@@H]1C=O

conformer	shape	relative energy (kcal/mol)
1	C1-O2-C3-O4 -6°; O2-C3-C5-C6 162°; C8-C9-S10-N11 24°; C9-S10-N11-H32 -135°; C9-C14-N15-C16 -169°; C3 on C5 axial; S10 on C9 axial; N15 on C14 equatorial; hydrogen bond N11-H···O4 2.08 Å; hydrogen bond N15-H···O13 2.03 Å	0.00
2	C1-O2-C3-O4 -1°; O2-C3-C5-C6 16°; C8-C9-S10-N11 -69°; C9-S10-N11-H32 -109°; C9-C14-N15-C16 -104°; C3 on C5 equatorial; S10 on C9 equatorial; N15 on C14 axial	1.02
3	C1-O2-C3-O4 6°; O2-C3-C5-C6 20°; C8-C9-S10-N11 169°; C9-S10-N11-H32 129°; C9-C14-N15-C16 -175°; C3 on C5 axial; S10 on C9 axial; N15 on C14 equatorial; hydrogen bond N7-H···O12 2.25 Å; hydrogen bond N11-H···O4 2.19 Å	1.74
4	C1-O2-C3-O4 5°; O2-C3-C5-C6 11°; C8-C9-S10-N11 -67°; C9-S10-N11-H32 -112°; C9-C14-N15-C16 -172°; C3 on C5 axial; S10 on C9 axial; N15 on C14 equatorial; hydrogen bond N7-H···O13 2.29 Å; hydrogen bond N15-H···O12 2.21 Å	2.67
5	C1-O2-C3-O4 -1°; O2-C3-C5-C6 173°; C8-C9-S10-N11 50°; C9-S10-N11-H32 139°; C9-C14-N15-C16 -150°; C3 on C5 equatorial; S10 on C9 equatorial; N15 on C14 axial	2.69

### C=C[C@H](C#N)S/C=C\CCO

conformer	shape	relative energy (kcal/mol)
1	C1-C2-C3-C4 6°; C2-C3-S6-C7 65°; C3-S6-C7-C8 -147°; C7-C8-C9-C10 -97°; C8-C9-C10-O11 64°	0.00
2	C1-C2-C3-C4 6°; C2-C3-S6-C7 -174°; C3-S6-C7-C8 -121°; C7-C8-C9-C10 78°; C8-C9-C10-O11 53°; hydrogen bond O11-H···N5 2.23 Å	0.59
3	C1-C2-C3-C4 5°; C2-C3-S6-C7 62°; C3-S6-C7-C8 -173°; C7-C8-C9-C10 -99°; C8-C9-C10-O11 -178°	1.60
4	C1-C2-C3-C4 -132°; C2-C3-S6-C7 176°; C3-S6-C7-C8 93°; C7-C8-C9-C10 -111°; C8-C9-C10-O11 68°	1.80
5	C1-C2-C3-C4 -120°; C2-C3-S6-C7 71°; C3-S6-C7-C8 -137°; C7-C8-C9-C10 -91°; C8-C9-C10-O11 -177°	2.60

### C[C@H](Nc1ccc(C(F)(F)F)cc1)C1CCCCC1

conformer	shape	relative energy (kcal/mol)
1	C1-C2-N3-C4 169°; C2-N3-C4-C5 -20°; C6-C7-C8-F9 -127°; C1-C2-C14-C15 54°; C2 on C14 equatorial	0.00
2	C1-C2-N3-C4 150°; C2-N3-C4-C5 13°; C6-C7-C8-F9 21°; C1-C2-C14-C15 -73°; C2 on C14 equatorial	0.31
3	C1-C2-N3-C4 89°; C2-N3-C4-C5 -15°; C6-C7-C8-F9 -26°; C1-C2-C14-C15 65°; C2 on C14 equatorial	1.14
4	C1-C2-N3-C4 144°; C2-N3-C4-C5 -13°; C6-C7-C8-F9 24°; C1-C2-C14-C15 65°; C2 on C14 equatorial	1.18
5	C1-C2-N3-C4 85°; C2-N3-C4-C5 -12°; C6-C7-C8-F9 148°; C1-C2-C14-C15 -66°; C2 on C14 equatorial	1.33

### O=C(c1nccs1)[C@H](c1nc(F)no1)C(F)(F)NC/C=N/O

conformer	shape	relative energy (kcal/mol)
1	O1-C2-C3-N4 -168°; O1-C2-C8-C9 33°; C2-C8-C9-N10 -86°; C2-C8-C15-F16 -176°; C8-C15-N18-C19 174°; hydrogen bond N18-H···N10 2.19 Å	0.00
2	O1-C2-C3-N4 178°; O1-C2-C8-C9 101°; C2-C8-C9-N10 -19°; C2-C8-C15-F16 -61°; C8-C15-N18-C19 178°; hydrogen bond N18-H···O1 2.14 Å	0.03
3	O1-C2-C3-N4 174°; O1-C2-C8-C9 121°; C2-C8-C9-N10 -34°; C2-C8-C15-F16 -175°; C8-C15-N18-C19 -173°; hydrogen bond N18-H···O1 2.15 Å	0.28
4	O1-C2-C3-N4 -170°; O1-C2-C8-C9 34°; C2-C8-C9-N10 96°; C2-C8-C15-F16 -75°; C8-C15-N18-C19 171°	1.38
5	O1-C2-C3-N4 -178°; O1-C2-C8-C9 37°; C2-C8-C9-N10 99°; C2-C8-C15-F16 177°; C8-C15-N18-C19 -170°	1.80

### O=C(c1nccs1)[C@H](c1nc(F)no1)C(F)(F)NC/C=N\O

conformer	shape	relative energy (kcal/mol)
1	O1-C2-C3-N4 178°; O1-C2-C8-C9 102°; C2-C8-C9-N10 -20°; C2-C8-C15-F16 -61°; C8-C15-N18-C19 -177°; hydrogen bond N18-H···O1 2.16 Å; hydrogen bond N18-H···O22 2.23 Å	0.00
2	O1-C2-C3-N4 -168°; O1-C2-C8-C9 33°; C2-C8-C9-N10 -86°; C2-C8-C15-F16 -177°; C8-C15-N18-C19 173°; hydrogen bond N18-H···N10 2.23 Å	0.81
3	O1-C2-C3-N4 -176°; O1-C2-C8-C9 36°; C2-C8-C9-N10 -102°; C2-C8-C15-F16 -179°; C8-C15-N18-C19 -174°; hydrogen bond N18-H···O22 2.26 Å	2.74
4	O1-C2-C3-N4 176°; O1-C2-C8-C9 121°; C2-C8-C9-N10 -40°; C2-C8-C15-F16 -59°; C8-C15-N18-C19 172°; hydrogen bond N18-H···O22 2.23 Å	3.33